Reaction enthalpies from bond strengths (calculated, gas phase, 298.15 K, bond dissociation enthalpies in kJ/mol, machine-learned potential, ±2 kJ/mol):

CC(C)C=CCN(C)C + [H][H] → C=CCN(C)C + CCC
Broken: C-C in CC(C)C=CCN(C)C 416.9, H-H in [H][H] 435.4
Formed: C-H in C=CCN(C)C 465.3, C-H in CCC 411.8
ΔH = 852.3 - 877.1 = -24.8 kJ/mol